# Bond strengths of CC#CCC(O)(O)OC, calculated (gas phase, 298.15 K, ±2 kJ/mol)

| bond | radicals formed | bond dissociation enthalpy (kJ/mol) |
| --- | --- | --- |
| C-C | methyl radical ([CH3]) + [C]#CCC(O)(O)OC | 525.0 |
| C-C | [C]#CC + [CH2]C(O)(O)OC | 530.5 |
| C-C | [CH2]C#CC + CO[C](O)O | 330.4 |
| C-O | CC#CC[C](O)OC + hydroxyl radical ([OH]) | 438.1 |
| C-O | CC#CC[C](O)O + methoxy radical (C[O]) | 388.9 |
| C-O | CC#CCC([O])(O)O + methyl radical ([CH3]) | 368.3 |
| C-H | [CH2]C#CCC(O)(O)OC + hydrogen atom ([H]) | 381.4 |
| C-H | CC#C[CH]C(O)(O)OC + hydrogen atom ([H]) | 381.6 |
| O-H | CC#CCC([O])(O)OC + hydrogen atom ([H]) | 471.9 |
| C-H | [CH2]OC(O)(O)CC#CC + hydrogen atom ([H]) | 406.9 |